Bonds broken and formed, calculated (gas phase, 298.15 K, bond dissociation enthalpies in kJ/mol, from a machine-learned potential, ±2 kJ/mol)

N#CCNC(=O)C(N)O + [H][H] -> N#CCNC=O + NCO: ΔH 12.3 kJ/mol
  broken: C-C in N#CCNC(=O)C(N)O 371.2, H-H in [H][H] 435.4
  formed: C-H in N#CCNC=O 398.4, C-H in NCO 395.9

CC(CCl)CCN + S -> CC(S)CCl + CCN: ΔH 16.8 kJ/mol
  broken: C-C in CC(CCl)CCN 366.4, S-H in S 380.5
  formed: C-S in CC(S)CCl 304.4, C-H in CCN 425.7

CC(C)(C)C(CO)CO + O -> CO + CC(C)C(CO)CO: ΔH 62.9 kJ/mol
  broken: C-C in CC(C)(C)C(CO)CO 355.7, O-H in O 496.4
  formed: C-O in CO 384.1, C-H in CC(C)C(CO)CO 405.1